# Calculated electron affinities of radicals (gas phase, 298.15 K, machine-learned potential, ±0.5 kcal/mol)

{"radical": "O=CC=C[C](O)C=O", "anion": "O=CC=C[C-](O)C=O", "electron_affinity_kcal_per_mol": 59.0}
{"radical": "[NH]C=C[N+](=O)[O-]", "anion": "[NH-]C=C[N+](=O)[O-]", "electron_affinity_kcal_per_mol": 69.2}
{"radical": "[O]C(C=O)C=CC=O", "anion": "O=CC=CC([O-])C=O", "electron_affinity_kcal_per_mol": 70.9}